## Conformers (calculated, gas phase, atoms numbered as in the SMILES, hydrogens last, ±0.4 kJ/mol)

### CN[C@H]1C[C@H](O)[C@]1(CC(F)F)NC[C@@H](c1nn[nH]n1)[C@H](O)C(F)F

| conformer | shape | energy above the lowest (kJ/mol) |
| --- | --- | --- |
| 1 | C1-N2-C3-C4 69°; C4-C5-O6-H33 -103°; C5-C7-C8-C9 49°; C7-C8-C9-F10 -69°; C5-C7-N12-C13 -156°; hydrogen bond O6-H···N12 1.98 Å | 0.0 |
| 2 | C1-N2-C3-C4 77°; C4-C5-O6-H33 66°; C5-C7-C8-C9 -79°; C7-C8-C9-F10 150°; C5-C7-N12-C13 -158°; hydrogen bond N12-H···O6 2.12 Å; hydrogen bond O21-H···N19 2.17 Å | 0.3 |
| 3 | C1-N2-C3-C4 173°; C4-C5-O6-H33 -178°; C5-C7-C8-C9 48°; C7-C8-C9-F10 176°; C5-C7-N12-C13 69° | 13.2 |
| 4 | C1-N2-C3-C4 74°; C4-C5-O6-H33 169°; C5-C7-C8-C9 -4°; C7-C8-C9-F10 67°; C5-C7-N12-C13 86°; hydrogen bond O21-H···N19 2.09 Å | 13.8 |

### CN[C@H]1C[C@H](O)[C@]1(CC(F)F)NC[C@@H](c1nn[nH]n1)[C@@H](O)C(F)F

| conformer | shape | energy above the lowest (kJ/mol) |
| --- | --- | --- |
| 1 | C1-N2-C3-C4 77°; C4-C5-O6-H33 -38°; C5-C7-C8-C9 -62°; C7-C8-C9-F10 -70°; C5-C7-N12-C13 -173°; hydrogen bond O21-H···N12 1.85 Å | 0.0 |
| 2 | C1-N2-C3-C4 162°; C4-C5-O6-H33 -125°; C5-C7-C8-C9 167°; C7-C8-C9-F10 -165°; C5-C7-N12-C13 77°; hydrogen bond O6-H···O21 1.92 Å | 8.4 |
| 3 | C1-N2-C3-C4 76°; C4-C5-O6-H33 -175°; C5-C7-C8-C9 -75°; C7-C8-C9-F10 -91°; C5-C7-N12-C13 -173° | 10.4 |
| 4 | C1-N2-C3-C4 73°; C4-C5-O6-H33 65°; C5-C7-C8-C9 50°; C7-C8-C9-F10 175°; C5-C7-N12-C13 69°; hydrogen bond O21-H···N19 2.19 Å | 12.9 |
| 5 | C1-N2-C3-C4 74°; C4-C5-O6-H33 82°; C5-C7-C8-C9 48°; C7-C8-C9-F10 -69°; C5-C7-N12-C13 -166°; hydrogen bond N12-H···O6 2.09 Å; hydrogen bond O21-H···N16 2.03 Å | 21.2 |

### CN[C@H]1C[C@H](O)C[C@@H](F)C[C@@H](C(C)C)C1

| conformer | shape | energy above the lowest (kJ/mol) |
| --- | --- | --- |
| 1 | C1-N2-C3-C4 166°; C4-C5-O6-H24 180°; C10-C11-C12-C13 -168° | 0.0 |
| 2 | C1-N2-C3-C4 168°; C4-C5-O6-H24 51°; C10-C11-C12-C13 -168° | 3.1 |
| 3 | C1-N2-C3-C4 166°; C4-C5-O6-H24 -64°; C10-C11-C12-C13 -168° | 5.1 |
| 4 | C1-N2-C3-C4 56°; C4-C5-O6-H24 46°; C10-C11-C12-C13 59° | 6.6 |
| 5 | C1-N2-C3-C4 65°; C4-C5-O6-H24 -178°; C10-C11-C12-C13 -163° | 9.6 |

### CN[C@H]1C[C@H](O)C[C@H]([Si](C)(C)C)C1

| conformer | shape | energy above the lowest (kJ/mol) |
| --- | --- | --- |
| 1 | C1-N2-C3-C4 168°; C4-C5-O6-H22 179°; C7-C8-Si9-C10 -63°; N2 on C3 axial; O6 on C5 equatorial; Si9 on C8 equatorial | 0.0 |
| 2 | C1-N2-C3-C4 64°; C4-C5-O6-H22 -179°; C7-C8-Si9-C10 177°; N2 on C3 axial; O6 on C5 equatorial; Si9 on C8 equatorial | 6.3 |
| 3 | C1-N2-C3-C4 173°; C4-C5-O6-H22 65°; C7-C8-Si9-C10 -177° | 22.7 |
| 4 | C1-N2-C3-C4 79°; C4-C5-O6-H22 63°; C7-C8-Si9-C10 -57° | 22.8 |
| 5 | C1-N2-C3-C4 67°; C4-C5-O6-H22 55°; C7-C8-Si9-C10 -70° | 25.4 |

### CN[C@H]1C[C@@H](O)C[C@H]([Si](C)(C)C)C1

| conformer | shape | energy above the lowest (kJ/mol) |
| --- | --- | --- |
| 1 | C1-N2-C3-C4 73°; C4-C5-O6-H22 -56°; C7-C8-Si9-C10 -52°; N2 on C3 equatorial; O6 on C5 equatorial; Si9 on C8 axial | 0.0 |
| 2 | C1-N2-C3-C4 171°; C4-C5-O6-H22 -55°; C7-C8-Si9-C10 -176°; N2 on C3 equatorial; O6 on C5 equatorial; Si9 on C8 axial | 0.5 |
| 3 | C1-N2-C3-C4 -61°; C4-C5-O6-H22 179°; C7-C8-Si9-C10 -54°; N2 on C3 equatorial; O6 on C5 equatorial; Si9 on C8 axial | 7.3 |
| 4 | C1-N2-C3-C4 171°; C4-C5-O6-H22 -175°; C7-C8-Si9-C10 -176° | 12.1 |
| 5 | C1-N2-C3-C4 158°; C4-C5-O6-H22 175°; C7-C8-Si9-C10 51° | 12.1 |

### CN[C@H]1C[C@H](O)CC[C@@H]1OCc1ccnnn1

| conformer | shape | energy above the lowest (kJ/mol) |
| --- | --- | --- |
| 1 | C1-N2-C3-C4 65°; C4-C5-O6-H26 59°; C8-C9-O10-C11 76°; C9-O10-C11-C12 77°; O10-C11-C12-C13 6°; N2 on C3 equatorial; O6 on C5 axial; O10 on C9 equatorial | 0.0 |
| 2 | C1-N2-C3-C4 72°; C4-C5-O6-H26 177°; C8-C9-O10-C11 82°; C9-O10-C11-C12 -176°; O10-C11-C12-C13 3°; N2 on C3 equatorial; O6 on C5 axial; O10 on C9 equatorial | 1.3 |
| 3 | C1-N2-C3-C4 72°; C4-C5-O6-H26 56°; C8-C9-O10-C11 -46°; C9-O10-C11-C12 -70°; O10-C11-C12-C13 125°; N2 on C3 equatorial; O6 on C5 axial; O10 on C9 equatorial | 13.7 |
| 4 | C1-N2-C3-C4 -46°; C4-C5-O6-H26 179°; C8-C9-O10-C11 96°; C9-O10-C11-C12 80°; O10-C11-C12-C13 43°; N2 on C3 equatorial; O6 on C5 axial; O10 on C9 equatorial | 14.0 |